Geometry and vibrations, computed (isolated molecules, Å, at the energy minimum):

FC(F)N1C=CNC=C1, C5H6F2N2:

15
FC(F)N1C=CNC=C1 C5H6F2N2
H 1.1567 -2.1399 -1.7226
F -1.8648 1.8516 0.2560
H 2.1468 -0.0135 -1.8404
H -0.7102 -2.6819 -0.4094
H 1.1753 1.7792 -0.4577
C -0.2163 -1.7340 -0.2761
C 0.8826 0.7487 -0.3414
C -0.8402 1.5385 1.1141
F -1.4409 1.2303 2.2842
N 1.0422 -1.5739 -0.8987
C -0.7505 -0.7761 0.4785
N -0.0633 0.4576 0.6795
H -0.2307 2.4302 1.2354
H -1.6908 -0.8943 0.9878
C 1.4039 -0.2226 -1.0891

Vibrational wavenumbers, cm⁻¹: 57, 80, 197, 224, 396, 469, 479, 550, 609, 639, 669, 694, 706, 736, 863, 882, 894, 974, 1014, 1036, 1070, 1126, 1185, 1224, 1266, 1316, 1366, 1373, 1447, 1463, 1471, 1704, 1769, 3132, 3229, 3237, 3248, 3263, 3604
Zero-point energy: 297.0 kJ/mol
Entropy at 298.15 K (vibrations below 60 cm^-1 counted as 60): 367.5 J/(mol K)
Rotational constants (GHz): 3.682, 1.145, 1.015

NC(=O)N1C=CNC=C1, C5H7N3O:

16
NC(=O)N1C=CNC=C1 C5H7N3O
H 2.7689 -1.3162 -0.5827
H 0.5443 -2.2647 0.0728
H 1.4084 2.4890 0.2864
H -0.7768 1.5579 0.9788
H -3.5656 -0.3726 0.1153
C -1.6512 -0.8883 0.1362
C 0.7232 -1.2157 -0.0825
H -2.5355 0.9324 -0.1631
N -0.3865 -0.3574 0.1053
N 2.0512 0.6904 -0.6522
O -1.8607 -2.0855 0.0768
N -2.6662 0.0429 0.2881
H 2.9992 1.0158 -0.5782
C -0.0703 0.9901 0.3975
C 1.1192 1.4804 0.0405
C 1.8982 -0.6986 -0.4390

Vibrational wavenumbers, cm⁻¹: 71, 120, 182, 235, 384, 426, 480, 507, 543, 571, 587, 629, 675, 723, 724, 772, 776, 897, 903, 973, 1025, 1069, 1103, 1178, 1193, 1214, 1325, 1358, 1434, 1464, 1474, 1630, 1696, 1756, 1765, 3229, 3239, 3249, 3271, 3575, 3623, 3690
Zero-point energy: 333.4 kJ/mol
Entropy at 298.15 K (vibrations below 60 cm^-1 counted as 60): 367.2 J/(mol K)
Rotational constants (GHz): 3.782, 1.282, 0.976